Bonds broken and formed (computed, isolated molecules, 298.15 K, bond dissociation enthalpies in kcal/mol, from a machine-learned potential, ±0.5 kcal/mol):

FCC#CCC(F)(F)F + [H][H] -> F + CC#CCC(F)(F)F
Broken: F-C in FCC#CCC(F)(F)F 97.8, H-H in [H][H] 104.1
Formed: F-H in F 136.3, C-H in CC#CCC(F)(F)F 91.7
ΔH = 201.9 - 228.0 = -26.1 kcal/mol

FCC#CCF + [H][H] -> F + CC#CCF
Broken: F-C in FCC#CCF 97.0, H-H in [H][H] 104.1
Formed: F-H in F 136.3, C-H in CC#CCF 91.4
ΔH = 201.1 - 227.7 = -26.6 kcal/mol

N#CCC#CCC(N)=O + S -> N#CCS + C#CCC(N)=O
Broken: C-C in N#CCC#CCC(N)=O 114.4, S-H in S 90.9
Formed: C-S in N#CCS 64.4, C-H in C#CCC(N)=O 133.6
ΔH = 205.3 - 198.0 = 7.3 kcal/mol